A relaxed molecule: computed positions (Å); atoms in no particular order

atom x y z
H1 -1.071 1.045 0.559
H2 0.893 2.589 0.957
O3 1.609 1.838 -0.764
S4 -1.199 -2.264 -2.268
C5 0.895 1.786 0.204
C6 -1.115 -0.989 -1.073
C7 -0.014 -0.435 -0.561
H8 -2.098 -0.650 -0.770
H9 0.970 -0.758 -0.877
H10 0.122 -2.422 -2.413
C11 -0.055 0.637 0.484
O12 1.244 0.318 2.487
C13 0.269 0.032 1.842
H14 -0.452 -0.728 2.192

Bonds of each atom but hydrogen, with their lengths:
O3: C5 1.204
S4: C6 1.749, H10 1.338
C5: H2 1.101, O3 1.204, C11 1.517
C6: S4 1.749, C7 1.335, H8 1.083
C7: C6 1.335, H9 1.083, C11 1.498
C11: H1 1.097, C5 1.517, C7 1.498, C13 1.522
O12: C13 1.204
C13: C11 1.522, O12 1.204, H14 1.105

Double bonds: O3=C5, C6=C7, O12=C13

SMILES: O=CC(C=O)/C=C/S

Atoms in the order of the SMILES: O12, C13, C11, C5, O3, C7, C6, S4